Computed geometry and vibrations (isolated molecules, Å, at the energy minimum)

**CS[C@H]1O[C@@H]1C=O, C4H6O2S**

Frequencies (harmonic, cm-1): 53, 98, 133, 160, 242, 284, 342, 460, 517, 732, 773, 860, 894, 980, 981, 1020, 1083, 1124, 1159, 1236, 1290, 1357, 1372, 1442, 1478, 1492, 1786, 2948, 3053, 3123, 3147, 3157, 3173
Zero-point energy: 251 kJ/mol
Entropy at 298.15 K (vibrations below 60 cm^-1 counted as 60): 373.1 J/(mol K)
Rotational constants (GHz): 7.065, 1.025, 0.958

13
CS[C@H]1O[C@@H]1C=O
C 0.013 -2.206 -1.364
S 0.480 -1.600 0.269
C 0.143 0.112 0.009
O -1.193 0.580 0.143
C -0.251 0.934 1.161
C 0.143 2.369 1.169
O 0.538 2.940 2.154
H -1.045 -2.038 -1.544
H 0.612 -1.729 -2.136
H 0.215 -3.274 -1.371
H 0.687 0.578 -0.808
H -0.391 0.460 2.125
H 0.048 2.874 0.192

**CS[C@H]1O[C@H]1CCl, C4H7ClOS**

Frequencies (harmonic, cm-1): 45, 56, 145, 164, 200, 275, 356, 443, 488, 731, 759, 777, 792, 893, 958, 981, 992, 1048, 1104, 1163, 1214, 1280, 1293, 1338, 1361, 1468, 1477, 1493, 1495, 3051, 3104, 3133, 3143, 3146, 3155, 3178
Zero-point energy: 279 kJ/mol
Entropy at 298.15 K (vibrations below 60 cm^-1 counted as 60): 385.3 J/(mol K)
Rotational constants (GHz): 3.494, 0.993, 0.833

14
CS[C@H]1O[C@H]1CCl
C 1.544 -1.166 1.694
S 0.562 -1.321 0.189
C -0.583 -0.015 0.525
O -0.124 1.342 0.426
C -1.067 0.869 -0.536
C -0.553 0.787 -1.940
Cl -1.624 -0.271 -2.897
H 2.011 -0.186 1.738
H 2.313 -1.933 1.649
H 0.928 -1.332 2.575
H -1.225 -0.183 1.382
H -2.067 1.277 -0.432
H -0.559 1.766 -2.410
H 0.446 0.366 -1.963

**CS[C@H]1O[C@H]1CN, C4H9NOS**

Frequencies (harmonic, cm-1): 48, 89, 131, 161, 194, 245, 308, 379, 475, 551, 721, 746, 776, 860, 923, 934, 980, 987, 1057, 1079, 1136, 1165, 1209, 1289, 1318, 1330, 1360, 1407, 1477, 1490, 1493, 1506, 1661, 3032, 3049, 3080, 3124, 3140, 3143, 3154, 3506, 3593
Zero-point energy: 349 kJ/mol
Entropy at 298.15 K (vibrations below 60 cm^-1 counted as 60): 383.5 J/(mol K)
Rotational constants (GHz): 5.278, 1.157, 1.062

16
CS[C@H]1O[C@H]1CN
C -0.516 -2.624 -1.410
S 0.722 -1.508 -0.721
C -0.147 0.006 -1.014
O -1.186 0.393 -0.112
C 0.017 1.178 -0.155
C 0.839 1.180 1.098
N 0.200 2.076 2.060
H -0.708 -2.387 -2.454
H -0.113 -3.631 -1.342
H -1.437 -2.564 -0.835
H -0.404 0.165 -2.057
H -0.122 2.154 -0.606
H 0.957 0.153 1.451
H 1.828 1.577 0.863
H 0.762 2.147 2.897
H -0.691 1.684 2.338

**CS[C@H]1O[C@@H]1CN, C4H9NOS**

Frequencies (harmonic, cm-1): 61, 120, 124, 165, 227, 235, 291, 327, 453, 601, 734, 753, 823, 867, 898, 940, 979, 989, 1032, 1109, 1115, 1144, 1206, 1272, 1301, 1327, 1357, 1436, 1477, 1481, 1493, 1510, 1650, 2988, 3050, 3071, 3130, 3142, 3153, 3162, 3515, 3606
Zero-point energy: 349 kJ/mol
Entropy at 298.15 K (vibrations below 60 cm^-1 counted as 60): 381.4 J/(mol K)
Rotational constants (GHz): 5.566, 1.098, 1.048

16
CS[C@H]1O[C@@H]1CN
C 2.752 -0.593 1.360
S 1.691 -1.487 0.208
C 0.351 -0.339 0.149
O 0.489 0.813 -0.702
C -0.430 -0.219 -1.077
C -1.885 0.158 -1.070
N -2.205 0.959 0.101
H 3.035 0.368 0.941
H 3.643 -1.198 1.507
H 2.253 -0.457 2.317
H -0.132 -0.117 1.092
H -0.104 -0.800 -1.934
H -2.473 -0.761 -1.043
H -2.104 0.655 -2.023
H -3.189 1.189 0.111
H -1.691 1.830 0.062

**CS[C@H]1O[C@H]1S, C3H6OS2**

Frequencies (harmonic, cm-1): 52, 139, 164, 206, 268, 351, 427, 474, 651, 734, 751, 822, 919, 954, 982, 1010, 1093, 1136, 1274, 1326, 1359, 1397, 1477, 1492, 2695, 3053, 3127, 3145, 3147, 3158
Zero-point energy: 226 kJ/mol
Entropy at 298.15 K (vibrations below 60 cm^-1 counted as 60): 361.2 J/(mol K)
Rotational constants (GHz): 4.863, 1.427, 1.222

12
CS[C@H]1O[C@H]1S
C -0.684 1.330 -1.501
S 0.081 -0.280 -1.226
C 0.689 0.037 0.404
O -0.262 0.132 1.478
C 0.621 -0.983 1.453
S -0.031 -2.623 1.265
H -1.142 1.299 -2.486
H -1.448 1.509 -0.750
H 0.063 2.120 -1.478
H 1.473 0.786 0.456
H 1.383 -0.971 2.224
H -0.743 -2.358 0.163

**CS[C@H]1O[C@@H]1S, C3H6OS2**

Frequencies (harmonic, cm-1): 56, 126, 162, 196, 216, 314, 349, 463, 730, 754, 782, 823, 892, 965, 982, 1015, 1109, 1125, 1265, 1286, 1358, 1397, 1478, 1492, 2705, 3051, 3130, 3144, 3155, 3163
Zero-point energy: 225 kJ/mol
Entropy at 298.15 K (vibrations below 60 cm^-1 counted as 60): 365.9 J/(mol K)
Rotational constants (GHz): 7.539, 1.055, 1.006

12
CS[C@H]1O[C@@H]1S
C -0.106 2.058 -1.230
S 1.019 1.155 -0.147
C -0.108 -0.095 0.387
O -0.361 -1.206 -0.480
C 0.393 -1.429 0.707
S -0.359 -2.317 2.048
H 0.461 2.881 -1.658
H -0.459 1.411 -2.028
H -0.944 2.459 -0.665
H -0.995 0.260 0.901
H 1.440 -1.643 0.531
H 0.019 -3.532 1.635